## Calculated electron affinities of radicals (isolated molecules, 298.15 K, machine-learned potential, ±3 kJ/mol)

radical,anion,electron affinity (kJ/mol)
CP(C)C(=NO)C1=C(Cl)N=C(C(=O)Oc2ccccc2)[N]1,CP(C)C(=NO)c1[n-]c(C(=O)Oc2ccccc2)nc1Cl,361
CP(C)[C](C(=O)O)C(=O)n1cnc(Br)n1,CP(C)[C-](C(=O)O)C(=O)n1cnc(Br)n1,326
CP(C)C(C([O])=O)C(=O)n1cnc(Br)n1,CP(C)C(C(=O)[O-])C(=O)n1cnc(Br)n1,421
CP(C)[C](N)C(=O)Nc1ncnc(C#N)n1,CP(C)[C-](N)C(=O)Nc1ncnc(C#N)n1,213
CP(C)C([NH])c1ccc2ccccc2c1Cl,CP(C)C([NH-])c1ccc2ccccc2c1Cl,163
CP(C)C(OC(=O)C1=N[N]N=N1)C(CO)NO,CP(C)C(OC(=O)c1nn[n-]n1)C(CO)NO,486
CP(C)C(OC(=O)c1nn[nH]n1)C(C[O])NO,CP(C)C(OC(=O)c1nn[nH]n1)C(C[O-])NO,279
CP(C)C(OC(=O)c1nn[nH]n1)C(CO)[N]O,CP(C)C(OC(=O)c1nn[nH]n1)C(CO)[N-]O,123
CP(C)C(OC(=O)c1nn[nH]n1)C(CO)N[O],CP(C)C(OC(=O)c1nn[nH]n1)C(CO)N[O-],150
CP(C)C(Oc1c([O])c(NN)nn1C#N)P(C)C,CP(C)C(Oc1c([O-])c(NN)nn1C#N)P(C)C,246
CP(C)C([S])P(CCO)c1ccnn1[Si](C)(C)CCN,CP(C)C([S-])P(CCO)c1ccnn1[Si](C)(C)CCN,284
CP(C)C(S)P(CC[O])c1ccnn1[Si](C)(C)CCN,CP(C)C(S)P(CC[O-])c1ccnn1[Si](C)(C)CCN,256